# Geometry, calculated (gas phase, Å, at the energy minimum)

14
C5H7ClS
H 1.9163 -1.2503 1.6774
H -1.2354 0.9118 -1.8751
S 1.0450 -1.7437 2.5645
C -0.0089 1.6410 -0.3054
H -1.3170 -1.6058 2.1184
H -0.3601 -1.5500 -1.7207
C -0.2824 0.6446 -1.4086
H -0.6714 1.4916 0.5427
Cl 1.6596 1.4820 0.3225
C -0.3908 -1.1568 0.3070
C -0.3907 -1.4777 1.5738
C -0.3447 -0.7889 -0.9480
H -0.0998 2.6605 -0.6659
H 0.4803 0.7416 -2.1826
SMILES: SC=C=CCCCl